Calculated tautomers (isolated molecules, 298.15 K, from a machine-learned potential, ±0.6 kcal/mol)

tautomer A	tautomer B	ΔH (A to B) (kcal/mol)	ΔG (A to B) (kcal/mol)
C=C(C)CSC(=C)O	C=C(C)CSC(C)=O	-20.4	-21.3
C=C(O)NC1C=C(O)N(OC)CC1	CON1CCC(NC(C)=O)CC1=O	-44.2	-45.2
CON1CCC(N=C(C)O)C=C1O	CON1CCC(NC(C)=O)CC1=O	-32.2	-33.5
CON1CCC(NC(C)=O)C=C1O	CON1CCC(NC(C)=O)CC1=O	-16.8	-17.1
C=C(O)NC1CCN(OC)C(=O)C1	CON1CCC(NC(C)=O)CC1=O	-25.4	-26.0
COC(O)=CN=C(CS)OC	COC(=O)CN=C(CS)OC	-18.6	-19.1